Electron affinities of radicals, computed (isolated molecules, 298.15 K, ±0.02 eV)

| radical | anion | electron affinity (eV) |
| --- | --- | --- |
| CN(C)N1CCC([NH])CC1=O | CN(C)N1CCC([NH-])CC1=O | 1.334 |
| CN(C)N1CCC(N)[CH]C1=O | CN(C)N1CCC(N)[CH-]C1=O | 1.714 |
| CCNC(=O)O[CH]C(C)=O | CCNC(=O)O[CH-]C(C)=O | 1.752 |
| CN(C)C1CCC[C](S(C)(=O)=O)C1 | CN(C)C1CCC[C-](S(C)(=O)=O)C1 | 1.790 |
| [CH2]C(=O)NC#CC | [CH2-]C(=O)NC#CC | 1.876 |
| CS(=O)(=O)[C]1CCC2CCCC2C1 | CS(=O)(=O)[C-]1CCC2CCCC2C1 | 1.878 |
| [CH2]C(=O)COC(=O)NCC | [CH2-]C(=O)COC(=O)NCC | 2.062 |
| CC(=O)OC=C[C](C=O)C1CO1 | CC(=O)OC=C[C-](C=O)C1CO1 | 2.129 |
| [CH2]S(=O)(=O)C1CCC2CCCC2C1 | [CH2-]S(=O)(=O)C1CCC2CCCC2C1 | 2.269 |
| [CH2]S(=O)(=O)C1CCCC(N(C)C)C1 | [CH2-]S(=O)(=O)C1CCCC(N(C)C)C1 | 2.292 |
| [CH2]C(=O)CCC(=S)OCc1ccc(F)cc1 | [CH2-]C(=O)CCC(=S)OCc1ccc(F)cc1 | 2.389 |
| CC(=O)[CH]CC(=S)OCc1ccc(F)cc1 | CC(=O)[CH-]CC(=S)OCc1ccc(F)cc1 | 2.459 |
| [CH2]C(=O)OC=CC(C=O)C1CO1 | [CH2-]C(=O)OC=CC(C=O)C1CO1 | 2.561 |
| CC#C[N]C(C)=O | CC#C[N-]C(C)=O | 2.604 |
| CC[N]C(=O)OCC(C)=O | CC[N-]C(=O)OCC(C)=O | 2.997 |